**Calculated geometry (isolated molecules, Å, at the energy minimum)**

**C#C[C@H]1CC[C@H](C(=C)/N=N/[C@H]2CC[C@H]2[Si](C)(C)C)CN1, C16H27N3Si**

47
C#C[C@H]1CC[C@H](C(=C)/N=N/[C@H]2CC[C@H]2[Si](C)(C)C)CN1 C16H27N3Si
C -2.43 -4.98 -2.27
C -2.56 -3.94 -1.67
C -2.72 -2.68 -0.94
C -2.89 -2.92 0.56
C -3.03 -1.59 1.29
C -1.84 -0.68 0.98
C -1.90 0.65 1.68
C -3.01 1.25 2.12
N -0.70 1.37 1.95
N 0.33 0.90 1.41
C 1.54 1.62 1.77
C 2.71 0.71 2.18
C 3.66 1.60 1.35
C 2.41 2.17 0.61
Si 2.16 1.51 -1.13
C 2.14 -0.36 -1.19
C 3.61 2.11 -2.14
C 0.59 2.25 -1.84
C -1.73 -0.52 -0.54
N -1.55 -1.83 -1.15
H -2.31 -5.90 -2.79
H -3.63 -2.19 -1.31
H -3.77 -3.54 0.73
H -2.02 -3.46 0.92
H -3.95 -1.10 0.97
H -3.11 -1.75 2.37
H -0.92 -1.18 1.30
H -2.93 2.20 2.62
H -3.99 0.81 1.99
H 1.31 2.39 2.52
H 2.59 -0.27 1.72
H 2.90 0.59 3.24
H 4.15 2.36 1.96
H 4.41 1.10 0.75
H 2.38 3.26 0.53
H 1.29 -0.79 -0.65
H 3.05 -0.77 -0.77
H 2.08 -0.70 -2.23
H 3.50 1.82 -3.19
H 3.69 3.20 -2.11
H 4.55 1.70 -1.78
H 0.74 3.31 -2.03
H 0.32 1.78 -2.79
H -0.26 2.15 -1.16
H -2.64 -0.01 -0.90
H -0.87 0.09 -0.79
H -1.36 -1.74 -2.13

Rotational constants (GHz): 0.443, 0.185, 0.153

**C#C[C@H]1CC[C@H](C(=C)/N=N\[C@@H]2CC[C@@H]2[Si](C)(C)C)CN1, C16H27N3Si**

47
C#C[C@H]1CC[C@H](C(=C)/N=N\[C@@H]2CC[C@@H]2[Si](C)(C)C)CN1 C16H27N3Si
C -2.53 4.13 -3.35
C -2.40 2.94 -3.19
C -2.19 1.51 -2.96
C -0.73 1.13 -3.25
C -0.50 -0.34 -2.95
C -0.89 -0.65 -1.52
C -0.69 -2.08 -1.11
C -0.51 -3.13 -1.92
N -0.89 -2.30 0.30
N 0.03 -2.08 1.11
C 1.35 -1.64 0.65
C 2.51 -2.22 1.47
C 3.15 -0.82 1.52
C 1.77 -0.21 1.13
Si 0.84 0.58 2.57
C 0.81 -0.52 4.07
C 1.79 2.15 2.97
C -0.89 1.03 2.04
C -2.36 -0.24 -1.30
N -2.63 1.16 -1.61
H -2.66 5.17 -3.51
H -2.83 0.96 -3.65
H -0.08 1.75 -2.63
H -0.50 1.36 -4.30
H -1.10 -0.95 -3.63
H 0.55 -0.61 -3.13
H -0.28 -0.03 -0.85
H -0.43 -2.99 -2.99
H -0.43 -4.13 -1.53
H 1.48 -1.77 -0.42
H 2.15 -2.53 2.45
H 3.08 -3.03 1.02
H 3.89 -0.68 0.73
H 3.59 -0.50 2.46
H 1.80 0.52 0.32
H 1.81 -0.83 4.37
H 0.22 -1.42 3.88
H 0.36 0.01 4.92
H 1.81 2.82 2.11
H 2.82 1.93 3.25
H 1.32 2.68 3.80
H -0.88 1.67 1.15
H -1.48 0.14 1.82
H -1.41 1.58 2.83
H -2.99 -0.86 -1.94
H -2.66 -0.42 -0.27
H -2.18 1.77 -0.94

Rotational constants (GHz): 0.435, 0.201, 0.164

**C#C[C@H]1CC[C@H](C(=O)[C@H]2CCNCN2)NC1, C12H19N3O**

35
C#C[C@H]1CC[C@H](C(=O)[C@H]2CCNCN2)NC1 C12H19N3O
C -3.40 -4.69 -1.54
C -2.63 -3.76 -1.58
C -1.67 -2.66 -1.58
C -2.23 -1.43 -0.86
C -1.19 -0.31 -0.84
C 0.12 -0.81 -0.23
C 1.19 0.26 -0.36
O 1.74 0.44 -1.42
C 1.54 1.07 0.88
C 2.47 2.24 0.56
C 2.34 3.30 1.64
N 0.98 3.85 1.60
C -0.02 2.86 1.20
N 0.31 1.48 1.56
N 0.64 -2.02 -0.86
C -0.35 -3.08 -0.93
H -4.09 -5.50 -1.52
H -1.46 -2.39 -2.62
H -3.15 -1.09 -1.34
H -2.49 -1.71 0.17
H -0.98 0.02 -1.86
H -1.56 0.54 -0.27
H -0.05 -1.02 0.83
H 2.06 0.36 1.54
H 3.50 1.90 0.48
H 2.21 2.66 -0.41
H 3.05 4.11 1.48
H 2.57 2.85 2.61
H 0.74 4.24 2.50
H -0.98 3.13 1.64
H -0.14 2.88 0.12
H 0.43 1.41 2.57
H 0.97 -1.78 -1.79
H -0.56 -3.42 0.09
H 0.08 -3.93 -1.46

Rotational constants (GHz): 1.521, 0.234, 0.216

**C#C[C@H]1CC[C@@H](C(=O)OC)CCC[C@]1(SC)N(O)C(N)=O, C14H22N2O4S**

43
C#C[C@H]1CC[C@@H](C(=O)OC)CCC[C@]1(SC)N(O)C(N)=O C14H22N2O4S
C 3.12 -1.58 1.80
C 2.06 -1.05 1.59
C 0.83 -0.31 1.28
C 1.18 0.64 0.11
C 0.01 1.34 -0.60
C -0.05 1.02 -2.10
C 1.07 1.76 -2.80
O 2.14 1.30 -3.10
O 0.74 3.04 -3.03
C 1.78 3.83 -3.62
C 0.04 -0.48 -2.42
C -0.86 -1.39 -1.57
C -0.24 -2.03 -0.32
C -0.35 -1.29 1.03
S -0.32 -2.68 2.27
C -0.16 -1.80 3.84
N -1.68 -0.66 1.12
O -2.68 -1.62 0.89
C -2.04 0.30 2.07
N -3.32 0.20 2.51
O -1.29 1.19 2.43
H 4.04 -2.07 2.00
H 0.57 0.30 2.14
H 1.87 1.38 0.52
H 1.76 0.08 -0.62
H -0.94 1.06 -0.16
H 0.09 2.42 -0.48
H -0.98 1.42 -2.48
H 2.05 3.42 -4.59
H 2.65 3.84 -2.97
H 1.36 4.82 -3.72
H 1.07 -0.81 -2.35
H -0.24 -0.60 -3.47
H -1.79 -0.88 -1.30
H -1.16 -2.22 -2.21
H -0.71 -3.01 -0.20
H 0.82 -2.23 -0.48
H -0.25 -2.57 4.61
H -0.95 -1.07 3.98
H 0.82 -1.33 3.92
H -2.43 -2.34 1.51
H -3.67 1.03 2.96
H -3.96 -0.39 2.02

Rotational constants (GHz): 0.474, 0.187, 0.170

**C#C[C@H]1CC[C@H](C(=O)Oc2ccccc2O)C[C@H]1S(C)(=O)=O, C16H18O5S**

40
C#C[C@H]1CC[C@H](C(=O)Oc2ccccc2O)C[C@H]1S(C)(=O)=O C16H18O5S
C -1.66 -4.36 1.73
C -1.62 -3.16 1.62
C -1.53 -1.71 1.49
C -0.14 -1.21 1.92
C 0.95 -1.72 0.99
C 0.69 -1.33 -0.47
C 0.89 0.15 -0.69
O 0.08 0.93 -1.11
O 2.17 0.51 -0.36
C 2.46 1.87 -0.43
C 3.29 2.33 -1.43
C 3.64 3.68 -1.47
C 3.14 4.54 -0.50
C 2.31 4.06 0.51
C 1.96 2.72 0.55
O 1.17 2.18 1.51
C -0.71 -1.75 -0.91
C -1.77 -1.22 0.05
S -3.43 -1.61 -0.50
C -3.72 -0.39 -1.74
O -3.43 -2.90 -1.14
O -4.32 -1.35 0.59
H -1.72 -5.42 1.82
H -2.29 -1.26 2.13
H 0.06 -1.54 2.94
H -0.14 -0.12 1.93
H 1.92 -1.34 1.30
H 0.99 -2.81 1.05
H 1.43 -1.82 -1.10
H 3.65 1.64 -2.17
H 4.28 4.05 -2.25
H 3.40 5.59 -0.52
H 1.93 4.73 1.27
H 0.89 2.87 2.11
H -0.91 -1.38 -1.92
H -0.78 -2.84 -0.93
H -1.74 -0.13 0.07
H -2.96 -0.46 -2.51
H -3.72 0.60 -1.28
H -4.70 -0.62 -2.15

Rotational constants (GHz): 0.578, 0.140, 0.130